Tautomers (computed, isolated molecules, 298.15 K, machine-learned potential, ±0.018 eV)

tautomer A: tautomer B; ΔH (A to B) (eV); ΔG (A to B) (eV)
O=C(O)C(Cl)C(=O)O: O=C(O)C(Cl)=C(O)O; 0.138; 0.176
CC1=CC(=O)C=CC1=O: C=C1C=C(O)C=CC1=O; 0.388; 0.406
CC1=CC(=O)C=CC1=O: C=C1CC(=O)C=CC1=O; 0.330; 0.333